**Electron affinities of radicals (computed, isolated molecules, 298.15 K, ±0.02 eV)**

radical	anion	electron affinity (eV)
[CH2]C(=O)CNC(=S)NBr	[CH2-]C(=O)CNC(=S)NBr	2.669
CC(=O)C[N]C(=S)NBr	CC(=O)C[N-]C(=S)NBr	3.567
CC(=O)CNC(=S)[N]Br	CC(=O)CNC(=S)[N-]Br	3.334
[C]#CC1CCC(O)(OCC)CNC1	[C-]#CC1CCC(O)(OCC)CNC1	3.086
C#CC1CCC(O)(OCC)C[N]C1	C#CC1CCC(O)(OCC)C[N-]C1	1.679
[CH2]S(=O)(=O)c1cccc(OCc2ccccc2)c1	[CH2-]S(=O)(=O)c1cccc(OCc2ccccc2)c1	2.374
[CH2]C(=O)NC1CCCC(O)N1	[CH2-]C(=O)NC1CCCC(O)N1	1.758
CC(=O)NC1CCCC([O])N1	CC(=O)NC1CCCC([O-])N1	2.666
CC(=O)NC1CCCC(O)[N]1	CC(=O)NC1CCCC(O)[N-]1	1.695
Cc1cnccc1C([NH])=O	Cc1cnccc1C([NH-])=O	3.295
CCN([CH]C(=O)OC)C=O	CCN(C=O)[CH-]C(=O)OC	1.848
[NH]C(=O)CC=CBr	[NH-]C(=O)CC=CBr	3.186
NC(=O)[CH]C=CBr	NC(=O)[CH-]C=CBr	1.988